## Isomers (calculated, isolated molecules, 298.15 K)

### C9H18N2O (±0.9 kJ/mol)

isomer                             ΔH relative to the lowest isomer listed (kJ/mol)
CCN1CC[C@@H]2NC[C@@H](CO)[C@H]21   52.9
CCN1CC[C@@H]2NC[C@H](CO)[C@H]21    65.2
CCN1CC[C@@H]2NC[C@H](CO)[C@@H]21   0.0
CCN1CC[C@@H]2NC[C@@H](CO)[C@@H]21  7.4

### C6H9NO2 (±1.7 kJ/mol)

isomer                      ΔH relative to the lowest isomer listed (kJ/mol)
NC(=O)/C(=C\O)C1CC1         0.6
NCC1=C[C@@H](C(=O)O)C1      55.4
N/C=C(\C(=O)O)C1CC1         0.0
CC(=O)O[C@@H]1C=C(N)C1      46.8
CC(=O)OC1=C[C@@H](N)C1      78.6
C[C@@H]1CCC=C1[N+](=O)[O-]  251.8

### C10H14F5N3O4 (±1.3 kJ/mol)

isomer                                                           ΔH relative to the lowest isomer listed (kJ/mol)
COC(=O)[C@@]1(F)[C@H](F)O[C@@H](NN)[C@]2(C(F)(F)F)OCNC[C@H]12    0.0
COC(=O)[C@@]1(F)[C@H](F)O[C@@H](NN)[C@@]2(C(F)(F)F)OCNC[C@H]12   24.2
COC(=O)[C@@]1(F)[C@H](F)O[C@H](NN)[C@@]2(C(F)(F)F)OCNC[C@@H]12   20.6
COC(=O)[C@@]1(F)[C@H](F)O[C@@H](NN)[C@@]2(C(F)(F)F)OCNC[C@@H]12  9.9

### C10H13F2N3O (±3 kJ/mol)

isomer                              ΔH relative to the lowest isomer listed (kJ/mol)
C[C@@H](CC(F)F)Oc1ncc2c(n1)CCN2     0.0
CC(C)(CC(F)F)c1nccnc1/C=N/O         178.7
FC(F)[C@@H]1CC[C@@H](Cc2cnnnc2)OC1  189.9

### C4H7NS (±1.2 kJ/mol)

isomer              ΔH relative to the lowest isomer listed (kJ/mol)
C=C[C@@H]1N[C@H]1S  149.7
N#CCCCS             0.0
CCSCC#N             16.5
C#CCNCS             190.8

### C9H12O2 (±2 kJ/mol)

isomer                        ΔH relative to the lowest isomer listed (kJ/mol)
C#C[C@@H]1COC(=O)[C@H]1C(C)C  49.0
C=C/C=C/O[C@@H](C=C)C(C)=O    120.6
C=C/C=C(/C(=O)CC)[C@@H]1CO1   136.4
C=CC[C@@H]1CC[C@H](C=O)C1=O   0.0
C#C[C@@H](/C=C/CCO)OC=C       269.7

### C14H20F4N2S (±1.3 kJ/mol)

isomer                                                              ΔH relative to the lowest isomer listed (kJ/mol)
C#C[C@@H]1CC[C@@](N)(F)[C@@H]2[C@H]1[C@@H](S)C[C@@H](C(F)(F)F)CN2C  19.7
C#C[C@@H]1CC[C@@](N)(F)[C@@H]2[C@@H]1[C@H](S)C[C@@H](C(F)(F)F)CN2C  0.0
C#C[C@@H]1CC[C@](N)(F)[C@@H]2[C@@H]1[C@@H](S)C[C@H](C(F)(F)F)CN2C   3.1
C#C[C@@H]1CC[C@@](N)(F)[C@@H]2[C@@H]1[C@@H](S)C[C@H](C(F)(F)F)CN2C  15.4

### C5H8O2S (±0.8 kJ/mol)

isomer          ΔH relative to the lowest isomer listed (kJ/mol)
C=C(S)CO/C=C/O  17.8
C=C(S)CO/C=C\O  0.0